Conformers, computed (gas phase, atoms numbered as in the SMILES, hydrogens last, from a machine-learned potential, ±0.1 kcal/mol):

**COC(=C=O)COC(C)=O**

conformer	shape	relative energy (kcal/mol)
1	C1-O2-C3-C4 100°; O2-C3-C6-O7 85°; C3-C6-O7-C8 78°; C6-O7-C8-C9 -177°	0.00
2	C1-O2-C3-C4 112°; O2-C3-C6-O7 -63°; C3-C6-O7-C8 93°; C6-O7-C8-C9 -176°	0.63
3	C1-O2-C3-C4 97°; O2-C3-C6-O7 76°; C3-C6-O7-C8 177°; C6-O7-C8-C9 -180°	1.07
4	C1-O2-C3-C4 -100°; O2-C3-C6-O7 71°; C3-C6-O7-C8 -172°; C6-O7-C8-C9 -179°	1.85
5	C1-O2-C3-C4 6°; O2-C3-C6-O7 74°; C3-C6-O7-C8 -178°; C6-O7-C8-C9 180°	2.25

18
COC(=C=O)COC(C)=O conformer 1, 0.00 kcal/mol
C 0.6299 -2.3754 0.1595
O -0.6791 -2.2812 -0.3994
C -1.0124 -0.9932 -0.7835
C -0.9099 -0.6963 -2.0731
O -0.8424 -0.4685 -3.2083
C -1.4912 -0.0060 0.2120
O -0.4171 0.6795 0.9042
C 0.1606 1.6608 0.1848
C 1.2999 2.2835 0.9317
O -0.2011 1.9683 -0.9230
H 0.7763 -3.4191 0.4211
H 0.7187 -1.7544 1.0511
H 1.3802 -2.0690 -0.5712
H -2.1362 0.7377 -0.2480
H -2.0254 -0.5303 0.9998
H 2.1227 1.5716 0.9755
H 1.0036 2.5122 1.9520
H 1.6228 3.1798 0.4147

18
COC(=C=O)COC(C)=O conformer 2, 0.63 kcal/mol
C 0.0379 1.7679 -1.6812
O -0.6017 1.5472 -0.4238
C 0.2907 1.3823 0.6149
C 0.3468 2.3342 1.5351
O 0.3981 3.1623 2.3509
C 1.0566 0.1185 0.7753
O 0.1715 -0.9901 1.0190
C -0.2179 -1.6841 -0.0712
C -1.2075 -2.7427 0.3081
O 0.1866 -1.4707 -1.1849
H -0.7602 1.8999 -2.4050
H 0.6400 0.9053 -1.9637
H 0.6548 2.6666 -1.6406
H 1.6510 -0.1037 -0.1084
H 1.7061 0.1811 1.6447
H -0.8009 -3.3610 1.1049
H -2.1098 -2.2661 0.6862
H -1.4422 -3.3469 -0.5603

18
COC(=C=O)COC(C)=O conformer 3, 1.07 kcal/mol
C -2.1185 -1.4202 0.0203
O -2.1315 -0.4092 1.0298
C -1.4740 0.7471 0.6581
C -2.2044 1.7438 0.1767
O -2.8516 2.6230 -0.2227
C -0.0204 0.9032 0.8771
O 0.6980 0.1274 -0.1110
C 2.0393 0.2443 -0.0390
C 2.7109 -0.5857 -1.0913
O 2.5974 0.9418 0.7678
H -2.6464 -2.2713 0.4396
H -2.6344 -1.0721 -0.8753
H -1.0979 -1.6999 -0.2353
H 0.2535 0.5349 1.8650
H 0.2838 1.9462 0.8026
H 2.4701 -0.1835 -2.0736
H 3.7833 -0.5619 -0.9363
H 2.3429 -1.6081 -1.0527

18
COC(=C=O)COC(C)=O conformer 4, 1.85 kcal/mol
C 2.7064 -0.6273 -1.1278
O 1.3854 -0.3051 -1.5542
C 0.4228 -1.0817 -0.9371
C -0.0658 -2.1143 -1.6093
O -0.4917 -3.0231 -2.1960
C -0.1174 -0.6929 0.3841
O -0.9488 0.4727 0.2147
C -1.3626 1.0363 1.3653
C -2.2291 2.2301 1.1001
O -1.0722 0.6078 2.4531
H 3.3663 0.0933 -1.6007
H 2.9755 -1.6370 -1.4406
H 2.7999 -0.5487 -0.0437
H -0.7071 -1.4955 0.8262
H 0.6855 -0.4457 1.0777
H -3.1983 1.8890 0.7402
H -1.7876 2.8542 0.3280
H -2.3610 2.7880 2.0200

**COC(=C=O)C[N+](=O)[O-]**

conformer	shape	relative energy (kcal/mol)
1	C1-O2-C3-C4 103°; O2-C3-C6-N7 80°; C3-C6-N7-O8 -137°	0.00
2	C1-O2-C3-C4 72°; O2-C3-C6-N7 76°; C3-C6-N7-O8 -162°	0.14

14
COC(=C=O)C[N+](=O)[O-] conformer 1, 0.00 kcal/mol
C 0.6542 1.7678 -0.1913
O 0.8985 0.6580 -1.0607
C 0.0136 -0.3842 -0.8833
C -0.9623 -0.5255 -1.7716
O -1.7851 -0.6724 -2.5754
C 0.1578 -1.3168 0.2488
N -0.3964 -0.7627 1.5548
O 0.2822 -0.9363 2.5538
O -1.4827 -0.2142 1.5172
H 1.3411 2.5488 -0.5006
H 0.8539 1.5033 0.8477
H -0.3754 2.1109 -0.2876
H 1.1999 -1.5392 0.4580
H -0.3993 -2.2376 0.0901

14
COC(=C=O)C[N+](=O)[O-] conformer 2, 0.14 kcal/mol
C -0.2433 0.2242 -2.0106
O -0.6941 0.8880 -0.8247
C 0.1439 0.7398 0.2603
C 1.3076 1.3763 0.2891
O 2.3347 1.9190 0.2960
C -0.3339 -0.0197 1.4265
N -0.3331 -1.5268 1.2141
O -1.0215 -2.1652 1.9906
O 0.3548 -1.9922 0.3235
H -1.0432 0.3354 -2.7356
H 0.6611 0.6983 -2.3943
H -0.0499 -0.8276 -1.8127
H 0.2837 0.1351 2.3084
H -1.3668 0.2156 1.6694

**COC(=C=O)Cc1cccs1**

conformer	shape	relative energy (kcal/mol)
1	C1-O2-C3-C4 87°; O2-C3-C6-C7 64°; C3-C6-C7-C8 -102°	0.00
2	C1-O2-C3-C4 83°; O2-C3-C6-C7 62°; C3-C6-C7-C8 85°	0.51
3	C1-O2-C3-C4 15°; O2-C3-C6-C7 72°; C3-C6-C7-C8 123°	1.09
4	C1-O2-C3-C4 -11°; O2-C3-C6-C7 -67°; C3-C6-C7-C8 79°	1.32
5	C1-O2-C3-C4 37°; O2-C3-C6-C7 67°; C3-C6-C7-C8 -85°	1.33

19
COC(=C=O)Cc1cccs1 conformer 1, 0.00 kcal/mol
C -1.7862 -0.9321 1.0313
O -0.6138 -0.9418 1.8480
C 0.0707 0.2592 1.8500
C -0.2897 1.1888 2.7189
O -0.6113 2.0162 3.4760
C 1.2614 0.4236 0.9522
C 0.9129 0.3384 -0.5040
C 1.0969 -0.7232 -1.3444
C 0.5841 -0.4938 -2.6522
C 0.0172 0.7411 -2.7766
S 0.1063 1.6261 -1.3119
H -2.1937 -1.9378 1.0763
H -2.5178 -0.2228 1.4210
H -1.5432 -0.6766 0.0002
H 1.9768 -0.3715 1.1735
H 1.7534 1.3713 1.1784
H 1.5745 -1.6389 -1.0288
H 0.6364 -1.2079 -3.4591
H -0.4349 1.1818 -3.6487

19
COC(=C=O)Cc1cccs1 conformer 2, 0.51 kcal/mol
C 0.2223 -0.0091 -2.3026
O 0.6244 1.2324 -1.7223
C 1.3783 1.0837 -0.5733
C 2.6752 0.8529 -0.6842
O 3.8180 0.6317 -0.7746
C 0.7147 1.2858 0.7580
C -0.3961 0.3057 1.0013
C -0.3100 -0.9638 1.5049
C -1.5613 -1.6369 1.5302
C -2.5774 -0.8633 1.0443
S -2.0136 0.6773 0.5590
H -0.4433 0.2404 -3.1237
H 1.0892 -0.5500 -2.6856
H -0.3022 -0.6283 -1.5749
H 0.3261 2.3055 0.8041
H 1.4590 1.1906 1.5500
H 0.6204 -1.3994 1.8390
H -1.7030 -2.6420 1.8956
H -3.6206 -1.1133 0.9547

19
COC(=C=O)Cc1cccs1 conformer 3, 1.09 kcal/mol
C 1.1686 -0.8765 2.7123
O 1.4088 -0.6934 1.3292
C 1.1331 0.5782 0.8762
C 0.9570 1.6186 1.6699
O 0.7756 2.5643 2.3394
C 1.0426 0.6997 -0.6129
C -0.1885 0.0660 -1.1907
C -1.1437 0.6738 -1.9572
C -2.1828 -0.2102 -2.3601
C -1.9923 -1.4766 -1.8899
S -0.5612 -1.5985 -0.9562
H 1.3929 -1.9141 2.9337
H 1.8185 -0.2303 3.3087
H 0.1248 -0.6615 2.9512
H 1.9429 0.2476 -1.0366
H 1.0484 1.7524 -0.8949
H -1.0995 1.7198 -2.2232
H -3.0264 0.0812 -2.9659
H -2.6186 -2.3405 -2.0332

19
COC(=C=O)Cc1cccs1 conformer 4, 1.32 kcal/mol
C 0.5345 2.5523 1.3122
O 0.9908 1.3166 0.7951
C 0.4699 0.2158 1.4371
C -0.2105 0.2799 2.5670
O -0.8324 0.2940 3.5614
C 0.7281 -1.0901 0.7485
C 0.0013 -1.2015 -0.5595
C 0.3454 -0.6520 -1.7633
C -0.6093 -0.9138 -2.7842
C -1.6628 -1.6572 -2.3348
S -1.4951 -2.0391 -0.6751
H 0.9919 3.3304 0.7111
H -0.5535 2.6195 1.2415
H 0.8377 2.6745 2.3556
H 1.8024 -1.1715 0.5700
H 0.4509 -1.9087 1.4123
H 1.2455 -0.0731 -1.9032
H -0.5172 -0.5704 -3.8029
H -2.5176 -2.0056 -2.8886

**COC(=O)C(=C=O)CC(F)(F)F**

conformer	shape	relative energy (kcal/mol)
1	C1-O2-C3-O4 0°; O2-C3-C5-C6 -1°; C3-C5-C8-C9 -102°; C5-C8-C9-F10 58°	0.00
2	C1-O2-C3-O4 1°; O2-C3-C5-C6 -178°; C3-C5-C8-C9 93°; C5-C8-C9-F10 -58°	1.67

17
COC(=O)C(=C=O)CC(F)(F)F conformer 1, 0.00 kcal/mol
C -1.8064 2.5970 -0.2088
O -0.6891 1.8340 0.2640
C -0.4483 0.7086 -0.4304
O -1.0980 0.3412 -1.3762
C 0.7112 -0.0147 0.0953
C 1.3649 0.5173 1.1221
O 1.9483 0.9729 2.0042
C 1.1140 -1.3274 -0.5089
C 0.6749 -2.5073 0.3227
F -0.6439 -2.5311 0.5134
F 1.0224 -3.6566 -0.2638
F 1.2524 -2.4870 1.5341
H -2.7154 2.0049 -0.1536
H -1.8662 3.4564 0.4482
H -1.6409 2.9081 -1.2364
H 0.6301 -1.4037 -1.4808
H 2.1901 -1.4127 -0.6452

17
COC(=O)C(=C=O)CC(F)(F)F conformer 2, 1.67 kcal/mol
C 0.8513 2.4546 -1.1918
O 0.5027 1.1085 -0.8424
C -0.6856 0.9905 -0.2332
O -1.4282 1.9168 -0.0077
C -0.9696 -0.4053 0.1097
C -2.1531 -0.5992 0.6868
O -3.1774 -0.7890 1.1730
C -0.0252 -1.5528 -0.1127
C 0.8354 -1.8390 1.0949
F 1.5540 -0.7797 1.4681
F 1.6877 -2.8380 0.8423
F 0.0897 -2.2059 2.1457
H 0.9063 3.0705 -0.2986
H 0.1121 2.8710 -1.8701
H 1.8202 2.3848 -1.6714
H 0.6345 -1.3144 -0.9427
H -0.5547 -2.4736 -0.3498